Enthalpies of homolysis, calculated (gas phase, 298.15 K, machine-learned potential, ±1.9 kJ/mol)

CC(C)c1csc(N)n1:

| bond | radicals formed | enthalpy of homolysis (kJ/mol) |
| --- | --- | --- |
| C-H | CC(C)c1[c]sc(N)n1 + [H] | 496.5 |
| C-N | CC(C)c1cs[c]n1 + [NH2] | 440.0 |
| C-C | C[CH]C + Nc1n[c]cs1 | 438.4 |
| C-H | [CH2]C(C)c1csc(N)n1 + [H] | 428.8 |
| N-H | CC(C)c1csc([NH])n1 + [H] | 363.3 |
| C-H | C[C](C)c1csc(N)n1 + [H] | 356.9 |
| C-C | [CH3] + C[CH]c1csc(N)n1 | 319.2 |

C[SiH2]CC#N:

| bond | radicals formed | enthalpy of homolysis (kJ/mol) |
| --- | --- | --- |
| C-C | [CH2][SiH2]C + [C]#N | 504.9 |
| C-H | [CH2][SiH2]CC#N + [H] | 425.4 |
| Si-H | C[SiH]CC#N + [H] | 392.5 |
| C-H | C[SiH2][CH]C#N + [H] | 388.7 |
| C-Si | [CH3] + N#CC[SiH2] | 385.8 |
| C-Si | C[SiH2] + [CH2]C#N | 350.5 |

CS(=O)c1cnc[nH]1:

| bond | radicals formed | enthalpy of homolysis (kJ/mol) |
| --- | --- | --- |
| C-H | CS(=O)c1[c]nc[nH]1 + [H] | 492.4 |
| C-H | CS(=O)c1cn[c][nH]1 + [H] | 491.3 |
| C-H | [CH2]S(=O)c1cnc[nH]1 + [H] | 430.7 |
| N-H | CS(=O)C1=CN=C[N]1 + [H] | 402.7 |
| C-S | C[S]=O + [c]1cnc[nH]1 | 303.5 |
| C-S | [CH3] + O=[S]c1cnc[nH]1 | 211.6 |

ON=CCCF:

| bond | radicals formed | enthalpy of homolysis (kJ/mol) |
| --- | --- | --- |
| C-F | [CH2]CC=NO + [F] | 472.4 |
| C-H | ON=[C]CCF + [H] | 436.0 |
| C-H | ON=CC[CH]F + [H] | 418.1 |
| C-C | [CH]=NO + [CH2]CF | 407.4 |
| C-H | ON=C[CH]CF + [H] | 361.9 |
| O-H | [O]N=CCCF + [H] | 353.3 |
| C-C | [CH2]C=NO + [CH2]F | 322.7 |
| N-O | [OH] + [N]=CCCF | 259.0 |

NC(=O)CC#CCCO:

| bond | radicals formed | enthalpy of homolysis (kJ/mol) |
| --- | --- | --- |
| C-C | [C]#CCC(N)=O + [CH2]CO | 530.5 |
| C-C | [CH2]C(N)=O + [C]#CCCO | 510.6 |
| N-H | [NH]C(=O)CC#CCCO + [H] | 481.5 |
| O-H | NC(=O)CC#CCC[O] + [H] | 442.9 |
| C-N | [NH2] + O=[C]CC#CCCO | 421.7 |
| C-H | NC(=O)CC#CC[CH]O + [H] | 404.5 |
| C-O | [CH2]CC#CCC(N)=O + [OH] | 403.3 |
| C-H | NC(=O)CC#C[CH]CO + [H] | 373.8 |
| C-H | NC(=O)[CH]C#CCCO + [H] | 361.0 |
| C-C | N[C]=O + [CH2]C#CCCO | 322.7 |
| C-C | [CH2]C#CCC(N)=O + [CH2]O | 322.4 |

C#CCCC(Br)CF:

| bond | radicals formed | enthalpy of homolysis (kJ/mol) |
| --- | --- | --- |
| C-H | [C]#CCCC(Br)CF + [H] | 558.0 |
| C-C | [C]#C + [CH2]CC(Br)CF | 525.8 |
| C-F | C#CCCC([CH2])Br + [F] | 460.4 |
| C-H | C#CCC[C](Br)CF + [H] | 412.7 |
| C-H | C#CC[CH]C(Br)CF + [H] | 410.1 |
| C-H | C#CCCC(Br)[CH]F + [H] | 408.0 |
| C-C | C#CC[CH2] + FC[CH]Br | 383.7 |
| C-C | C#CCC[CH]Br + [CH2]F | 381.8 |
| C-H | C#C[CH]CC(Br)CF + [H] | 376.7 |
| C-C | C#C[CH2] + [CH2]C(Br)CF | 324.9 |
| C-Br | C#CCC[CH]CF + [Br] | 300.2 |

CC(=O)C1COC1=O:

| bond | radicals formed | enthalpy of homolysis (kJ/mol) |
| --- | --- | --- |
| C-H | CC(=O)C1[CH]OC1=O + [H] | 430.5 |
| C-H | [CH2]C(=O)C1COC1=O + [H] | 403.7 |
| C-H | CC(=O)[C]1COC1=O + [H] | 397.2 |
| C-C | [CH3] + O=[C]C1COC1=O | 369.9 |
| C-C | C[C]=O + O=C1[CH]CO1 | 347.3 |

c1cnc2c(n1)CCN2:

| bond | radicals formed | enthalpy of homolysis (kJ/mol) |
| --- | --- | --- |
| C-H | [c]1cnc2c(n1)CCN2 + [H] | 459.9 |
| C-H | [c]1cnc2c(n1)NCC2 + [H] | 454.7 |
| C-H | [CH]1Cc2nccnc2N1 + [H] | 380.3 |
| N-H | c1cnc2c(n1)CC[N]2 + [H] | 376.0 |
| C-H | [CH]1CNc2nccnc21 + [H] | 349.2 |